One bond to hydrogen stretched or pressed: calculated positions (Å) and forces (eV/Å, ±0.009); atoms in the order of the SMILES, hydrogens last

molecule,bond,relaxed length (Å),length (Å),"force on H, away from its neighbour (eV/Å)",energy above the relaxed shape (eV)
C#CC[C@@H](C=O)/C=C\N,C1–H10,1.06,1.17,-3.17,0.19
Cc1ccc([C@@H]2C=C(c3ccco3)C2)cc1,C16–H30,1.08,1.30,-4.13,0.55
CO/C=C\CCC#N,C5–H15,1.10,1.42,-4.52,1.00
CC(=O)CC1=C[C@@H](c2ccc(C#N)cc2)C1,C7–H23,1.08,1.42,-4.31,0.96
O=C(CS)/N=C\CCO,C8–H17,1.09,1.31,-3.83,0.51
CP(C)/C=C/C=C/C=C\S,C3–H16,1.10,0.96,6.42,0.37
C=C(C)C[C@@H](CCl)CC=O,C4–H16,1.09,1.42,-4.31,0.96

# C#CC[C@@H](C=O)/C=C\N

atom x y z Fx Fy Fz
C1 3.21 1.61 0.75 2.20 1.29 2.03
C2 2.40 1.13 0.00 -0.06 -0.04 -0.05
C3 1.38 0.55 -0.87 0.01 -0.01 -0.01
C4 0.22 -0.05 -0.08 0.03 0.00 0.00
C5 -0.47 1.01 0.74 -0.01 0.02 0.01
O6 -0.97 0.80 1.83 0.00 0.00 0.00
C7 -0.83 -0.62 -0.99 -0.04 -0.03 0.01
C8 -1.83 -1.40 -0.55 0.03 0.03 0.00
N9 -2.01 -1.78 0.76 -0.01 0.00 0.01
H10 4.00 2.07 1.48 -2.14 -1.25 -1.97
H11 1.83 -0.23 -1.49 -0.01 0.01 0.01
H12 1.00 1.31 -1.55 0.00 0.00 0.00
H13 0.59 -0.81 0.62 -0.01 0.01 -0.01
H14 -0.57 2.00 0.26 0.00 -0.01 0.00
H15 -0.77 -0.41 -2.05 0.00 0.00 0.00
H16 -2.53 -1.82 -1.25 -0.01 -0.01 -0.01
H17 -2.92 -2.16 0.98 0.01 0.00 0.00
H18 -1.66 -1.15 1.47 0.00 -0.01 -0.01

# Cc1ccc([C@@H]2C=C(c3ccco3)C2)cc1

atom x y z Fx Fy Fz
C1 3.80 0.88 3.44 -0.01 -0.03 0.01
C2 2.76 0.97 2.36 0.22 0.19 0.10
C3 1.89 -0.10 2.12 -0.01 -0.01 -0.01
C4 0.90 -0.01 1.15 -0.04 -0.01 -0.03
C5 0.76 1.15 0.38 0.02 -0.06 0.06
C6 -0.29 1.24 -0.69 0.00 0.06 -0.04
C7 -1.66 0.68 -0.38 -0.02 0.00 0.03
C8 -1.63 -0.25 -1.35 0.01 -0.01 -0.01
C9 -2.52 -1.26 -1.83 0.00 -0.01 -0.01
C10 -2.39 -2.21 -2.80 -0.02 -0.01 0.00
C11 -3.61 -2.95 -2.81 0.01 0.03 0.01
C12 -4.39 -2.40 -1.84 0.00 -0.01 -0.01
O13 -3.74 -1.37 -1.23 0.01 0.00 0.00
C14 -0.24 0.14 -1.82 0.00 0.00 0.00
C15 1.63 2.21 0.62 0.11 0.26 -0.04
C16 2.62 2.12 1.60 2.24 2.82 0.57
H17 3.37 1.11 4.42 0.00 0.00 0.00
H18 4.61 1.58 3.27 0.00 0.01 -0.01
H19 4.22 -0.13 3.50 -0.01 0.00 0.00
H20 1.98 -1.00 2.70 0.01 0.04 -0.01
H21 0.23 -0.84 0.98 0.01 0.01 0.00
H22 -0.31 2.25 -1.11 0.00 -0.03 0.01
H23 -2.40 0.95 0.37 0.01 0.00 -0.01
H24 -1.52 -2.36 -3.42 -0.01 0.01 0.01
H25 -3.88 -3.78 -3.44 0.00 0.00 -0.01
H26 -5.38 -2.61 -1.48 0.00 0.00 0.00
H27 0.53 -0.61 -1.66 0.00 -0.01 0.00
H28 -0.18 0.52 -2.84 0.00 0.00 0.00
H29 1.54 3.12 0.03 -0.01 -0.03 0.01
H30 3.42 3.12 1.80 -2.53 -3.20 -0.64

# CO/C=C\CCC#N

atom x y z Fx Fy Fz
C1 -0.83 -1.49 -1.95 0.00 -0.01 -0.03
O2 0.15 -0.58 -1.45 0.00 -0.07 0.03
C3 0.82 -1.04 -0.37 -0.06 0.02 -0.06
C4 1.27 -0.22 0.58 -0.11 0.15 -0.28
C5 0.96 1.24 0.60 -0.77 1.15 -3.34
C6 -0.24 1.56 1.50 -0.03 0.10 -0.35
C7 -1.45 0.86 1.04 -0.01 0.00 0.01
N8 -2.39 0.30 0.67 0.00 0.00 0.00
H9 -1.19 -1.08 -2.88 0.01 -0.01 0.02
H10 -1.65 -1.58 -1.24 0.00 0.01 0.00
H11 -0.38 -2.47 -2.13 0.00 -0.01 0.00
H12 1.00 -2.11 -0.34 0.00 -0.01 0.00
H13 1.85 -0.65 1.39 0.03 0.06 0.02
H14 1.81 1.81 0.97 -0.03 0.10 -0.24
H15 0.68 1.69 -0.72 0.91 -1.41 4.20
H16 -0.45 2.63 1.51 0.01 -0.01 0.00
H17 -0.04 1.25 2.52 0.06 -0.04 0.02

# CC(=O)CC1=C[C@@H](c2ccc(C#N)cc2)C1

atom x y z Fx Fy Fz
C1 -0.60 1.73 -4.35 0.00 0.02 0.02
C2 -0.51 1.23 -2.93 -0.01 0.04 -0.05
O3 0.02 0.18 -2.66 0.01 -0.04 0.02
C4 -1.12 2.13 -1.86 0.00 -0.05 0.01
C5 -0.76 1.69 -0.50 0.10 0.00 0.03
C6 -1.43 1.11 0.52 0.02 0.09 0.33
C7 -0.20 0.96 1.40 -0.19 1.96 2.74
C8 0.22 -0.45 1.70 -0.01 0.20 0.42
C9 0.50 -0.84 3.01 0.02 -0.06 0.01
C10 0.89 -2.15 3.29 -0.01 0.02 -0.01
C11 1.00 -3.07 2.26 0.01 -0.02 -0.01
C12 1.40 -4.42 2.55 0.02 -0.09 0.02
N13 1.72 -5.51 2.78 -0.02 0.08 -0.02
C14 0.72 -2.69 0.94 0.00 0.00 0.02
C15 0.33 -1.39 0.67 -0.01 0.06 -0.05
C16 0.57 1.66 0.22 0.03 0.20 0.16
H17 -1.61 2.10 -4.57 -0.01 0.00 0.00
H18 0.08 2.58 -4.47 -0.01 0.00 0.00
H19 -0.33 0.95 -5.04 0.00 -0.01 -0.01
H20 -0.80 3.16 -2.05 0.01 0.01 0.01
H21 -2.20 2.12 -2.01 0.00 0.00 0.00
H22 -2.46 0.81 0.66 0.00 0.00 0.01
H23 -0.22 1.73 2.59 0.07 -2.36 -3.60
H24 0.42 -0.12 3.81 -0.01 0.01 -0.04
H25 1.10 -2.45 4.31 0.00 0.00 0.00
H26 0.81 -3.42 0.15 0.00 0.01 0.00
H27 0.12 -1.09 -0.35 0.00 0.00 -0.02
H28 1.34 1.03 -0.25 0.01 -0.01 0.02
H29 1.00 2.63 0.47 -0.02 -0.04 -0.01

# O=C(CS)/N=C\CCO

atom x y z Fx Fy Fz
O1 -1.31 1.26 0.09 -0.03 -0.02 0.02
C2 -0.23 1.39 -0.45 0.03 0.00 -0.04
C3 0.66 2.58 -0.19 0.00 0.02 -0.01
S4 1.91 2.13 1.04 0.02 0.00 -0.01
N5 0.27 0.49 -1.39 0.00 -0.02 0.02
C6 0.50 -0.72 -1.10 0.01 0.02 -0.01
C7 0.35 -1.36 0.25 -0.02 -0.15 -0.16
C8 -0.91 -2.23 0.27 0.27 -2.40 -2.09
O9 -2.06 -1.54 -0.16 0.16 -0.30 0.04
H10 1.21 2.85 -1.09 0.00 0.00 0.01
H11 0.06 3.42 0.16 0.00 0.00 0.00
H12 1.06 2.01 2.07 -0.01 0.00 0.01
H13 0.82 -1.37 -1.91 -0.01 -0.01 0.01
H14 1.21 -1.99 0.46 -0.01 0.00 0.00
H15 0.28 -0.60 1.03 -0.04 0.00 0.02
H16 -1.04 -2.62 1.28 0.00 -0.18 -0.16
H17 -0.76 -3.25 -0.54 -0.42 2.98 2.37
H18 -1.98 -0.60 0.05 0.06 0.06 -0.03

# CP(C)/C=C/C=C/C=C\S

atom x y z Fx Fy Fz
C1 1.36 3.63 -0.08 -0.02 -0.01 0.02
P2 -0.03 2.71 -0.86 0.06 0.04 0.03
C3 0.54 2.81 -2.60 3.69 3.48 3.47
C4 0.51 1.02 -0.47 0.01 0.00 -0.01
C5 -0.32 0.12 0.08 0.01 0.00 0.00
C6 0.06 -1.24 0.40 -0.01 0.00 0.00
C7 -0.78 -2.14 0.96 0.00 -0.01 0.01
C8 -0.39 -3.48 1.29 -0.03 0.01 0.00
C9 -1.17 -4.45 1.81 -0.02 -0.02 0.01
S10 -2.86 -4.41 2.25 0.02 0.01 -0.01
H11 1.27 3.59 1.00 0.00 0.00 0.01
H12 1.31 4.68 -0.38 0.00 0.01 -0.01
H13 2.33 3.23 -0.37 0.00 0.00 -0.01
H14 1.57 2.47 -2.72 0.03 0.07 0.07
H15 0.46 3.84 -2.95 0.07 0.04 0.08
H16 -0.03 2.27 -3.16 -3.82 -3.63 -3.66
H17 1.53 0.73 -0.70 0.00 0.00 0.00
H18 -1.34 0.41 0.31 0.00 0.00 0.00
H19 1.08 -1.54 0.18 0.01 0.00 0.00
H20 -1.79 -1.81 1.17 0.00 0.00 0.00
H21 0.64 -3.75 1.09 0.02 0.00 0.00
H22 -0.74 -5.42 2.02 0.00 0.00 0.00
H23 -3.15 -3.18 1.81 0.00 0.00 0.00

# C=C(C)C[C@@H](CCl)CC=O

atom x y z Fx Fy Fz
C1 2.01 -1.78 -0.87 0.04 -0.04 -0.06
C2 1.43 -0.58 -0.79 0.03 -0.32 0.28
C3 1.48 0.40 -1.92 -0.04 0.07 0.03
C4 0.71 -0.13 0.46 0.29 -2.33 2.31
C5 -0.79 0.14 0.25 0.07 -0.26 0.33
C6 -1.48 -1.15 -0.13 -0.02 -0.04 -0.01
Cl7 -3.19 -0.90 -0.57 0.00 0.02 -0.01
C8 -1.40 0.75 1.51 -0.03 0.02 -0.02
C9 -1.00 2.17 1.76 0.02 0.02 -0.01
O10 -0.35 2.85 1.00 -0.01 -0.03 0.02
H11 2.54 -2.09 -1.76 -0.01 0.01 -0.01
H12 1.97 -2.47 -0.04 -0.01 0.04 -0.01
H13 2.08 0.02 -2.74 0.00 -0.02 0.03
H14 1.89 1.35 -1.59 0.00 0.01 -0.01
H15 0.48 0.62 -2.30 -0.01 0.00 -0.01
H16 0.87 -1.11 1.47 -0.49 3.00 -3.05
H17 1.17 0.79 0.81 0.05 -0.19 0.24
H18 -0.91 0.86 -0.56 0.08 0.02 -0.02
H19 -1.47 -1.87 0.69 0.02 0.02 0.01
H20 -1.00 -1.61 -1.00 0.00 0.00 0.00
H21 -2.49 0.73 1.46 0.01 0.00 -0.01
H22 -1.13 0.16 2.40 0.01 -0.02 -0.02
H23 -1.37 2.61 2.70 0.00 0.00 -0.01